# Computed electron affinities of radicals (gas phase, 298.15 K, from a machine-learned potential, ±3 kJ/mol)

radical: anion | electron affinity (kJ/mol)
- CCC12CCCCC1NC[N]C2: CCC12CCCCC1NC[N-]C2 | 106
- CCC12CCCCC1[N]CNC2: CCC12CCCCC1[N-]CNC2 | 111
- COCN(C)c1sc2ccncc2c1N[O]: COCN(C)c1sc2ccncc2c1N[O-] | 126
- COCN(C)c1sc2ccncc2c1[N]O: COCN(C)c1sc2ccncc2c1[N-]O | 164
- CC(=O)N[CH]C(=O)Nc1cccc(OC(C)=O)c1: CC(=O)N[CH-]C(=O)Nc1cccc(OC(C)=O)c1 | 185
- [CH2]C(=O)OC=C: C=COC([CH2-])=O | 205
- [CH2]C(=O)Oc1cccc(NC(=O)CNC(C)=O)c1: [CH2-]C(=O)Oc1cccc(NC(=O)CNC(C)=O)c1 | 217
- [CH2]C(=O)NCC(=O)Nc1cccc(OC(C)=O)c1: [CH2-]C(=O)NCC(=O)Nc1cccc(OC(C)=O)c1 | 227
- COc1cc(S)nc([S])n1: COc1cc(S)nc([S-])n1 | 287
- COc1cc([S])nc(S)n1: COc1cc([S-])nc(S)n1 | 302
- CC(=O)NCC(=O)[N]c1cccc(OC(C)=O)c1: CC(=O)NCC(=O)[N-]c1cccc(OC(C)=O)c1 | 317
- CC(=O)[N]CC(=O)Nc1cccc(OC(C)=O)c1: CC(=O)[N-]CC(=O)Nc1cccc(OC(C)=O)c1 | 344